Distorted molecules: calculated forces (eV/Å, ±0.009) and positions (Å); atoms in the order of the SMILES, hydrogens last

C=C(C)C=O

Energy above the relaxed shape: 0.17 eV

11
forces, positions
C 0.24 1.94 -0.92 -0.20 -1.32 0.71
C -1.45 0.04 2.69 -0.02 -0.12 0.10
C 1.36 -1.44 -0.60 0.42 0.15 -1.24
C 0.50 -1.59 -0.28 -0.41 1.10 0.94
O -0.12 0.47 0.01 -0.30 2.23 0.54
H -0.20 -0.06 0.65 -0.56 -1.37 1.71
H 0.23 -1.04 -0.43 0.00 -2.21 0.18
H -1.02 0.78 -0.68 -0.28 0.69 -1.81
H 0.46 0.38 -0.15 1.32 0.74 -1.20
H -0.01 0.25 -0.06 0.65 -0.80 -1.75
H 0.01 0.28 -0.22 -0.77 0.84 1.96

O=C/C=C\N[N+](=O)[O-]

Energy above the relaxed shape: 3.74 eV

12
forces, positions
O -4.12 5.45 0.83 1.56 -1.16 1.38
C 3.31 -5.59 -2.84 0.89 -0.03 1.87
C 5.41 -2.45 7.60 -0.09 0.94 1.17
C -6.10 -1.46 -9.80 -0.36 0.67 -0.01
N 2.12 3.64 4.52 -0.30 -0.64 -0.75
N 0.94 1.68 7.18 -0.72 -0.68 -2.06
O -4.07 5.12 -3.53 -1.44 0.14 -2.37
O 2.15 -8.04 -6.06 -0.45 -1.68 -2.47
H -0.73 1.49 1.12 1.33 -0.03 2.84
H -0.83 1.33 -0.15 -0.21 1.75 1.83
H 2.58 -1.74 1.23 -1.20 1.37 -0.58
H -0.64 0.57 -0.10 0.51 -1.25 -0.54

C/N=N/CSC

Energy above the relaxed shape: 3.91 eV

14
forces, positions
C 3.06 -2.43 -0.90 1.91 -0.53 -1.36
N -5.41 -0.57 0.53 1.10 -0.70 -0.23
N 2.92 0.54 1.23 -0.17 -0.89 -0.56
C 0.88 -6.20 -2.91 -1.08 -0.92 0.66
S -0.66 3.08 1.22 -2.30 0.22 0.55
C -7.47 0.60 -8.04 -1.00 1.86 1.06
H -2.66 1.44 -1.43 2.92 -1.23 -1.05
H 1.35 0.89 2.15 1.39 -0.81 -2.39
H -0.33 0.19 -0.92 2.38 0.45 -1.19
H 0.68 4.05 -0.23 -1.50 -2.26 0.66
H 1.44 0.41 2.43 -0.49 -0.95 1.49
H 2.52 -0.59 5.60 -0.68 1.85 1.97
H 1.23 0.64 0.65 -0.54 1.65 0.11
H 2.44 -2.06 0.61 -1.85 2.72 0.87

SCO[SiH2]c1ccccc1

Energy above the relaxed shape: 1.38 eV

20
forces, positions
S -0.46 -0.91 0.89 4.01 0.60 -0.44
C 3.08 -3.11 -4.58 2.29 0.67 -1.04
O -3.92 3.39 1.71 1.61 1.70 -0.65
Si 1.77 1.54 1.22 -0.11 1.76 -0.72
C -0.08 0.24 -3.38 -0.83 0.30 0.13
C 1.01 0.08 4.28 -1.71 -0.52 -0.61
C -0.17 -0.67 0.17 -2.28 -1.58 0.03
C 2.27 1.22 1.27 -1.95 -2.00 1.31
C -0.61 0.41 -1.85 -0.94 -1.25 1.99
C -2.75 -3.99 2.01 -0.37 -0.09 1.32
H 0.55 1.20 -0.77 4.43 1.61 -1.12
H -0.66 -0.45 0.25 1.95 -0.31 -0.74
H -0.16 -0.15 2.41 2.37 0.65 -2.24
H 0.17 -1.05 -1.06 -0.40 3.05 0.13
H -0.19 0.05 0.09 -0.49 1.81 -2.15
H -1.10 0.94 -3.39 -2.06 -0.21 -1.49
H -1.03 -0.83 -0.92 -3.04 -2.11 -0.45
H -0.09 0.36 -0.07 -2.37 -2.91 1.74
H 0.04 -0.19 0.13 -0.60 -1.50 2.98
H 2.33 1.91 1.58 0.29 0.43 1.87